# Geometry and vibrations (calculated, isolated molecules, Å, at the energy minimum)

## CC(C)[C@H]1CCN(C#N)C1, C8H14N2

24
CC(C)[C@H]1CCN(C#N)C1
C 2.474 -1.934 1.586
H -0.871 1.008 1.861
H 0.377 1.318 -2.487
H 1.904 -0.797 -0.648
H 0.721 1.121 0.035
C -1.847 1.558 -0.856
H 0.358 -1.029 3.146
H -1.559 -0.554 -1.047
C 0.662 -0.480 2.259
H -1.003 0.512 -3.231
C 0.990 -1.006 -0.094
H -2.566 1.651 -1.669
C -0.942 0.352 -1.072
H -1.319 -0.649 1.432
C -0.263 0.435 -2.435
C -0.499 0.073 1.451
H -1.257 2.476 -0.828
H 0.353 -0.440 -2.637
N 1.296 -1.388 1.295
H 0.464 -1.824 -0.591
H 1.349 0.317 2.557
H -2.404 1.487 0.077
N 3.492 -2.433 1.849
C 0.088 0.226 0.045

Vibrational wavenumbers, cm⁻¹: 37, 98, 121, 137, 189, 210, 239, 251, 316, 353, 411, 451, 516, 550, 570, 602, 801, 849, 892, 906, 932, 968, 974, 996, 1004, 1079, 1094, 1167, 1175, 1184, 1203, 1211, 1232, 1264, 1285, 1307, 1320, 1354, 1361, 1372, 1388, 1408, 1412, 1425, 1494, 1495, 1502, 1513, 1519, 1527, 1536, 2272, 3001, 3016, 3023, 3029, 3032, 3035, 3048, 3097, 3101, 3106, 3112, 3115, 3118, 3129
Zero-point energy: 133.6 kcal/mol
Entropy at 298.15 K (vibrations below 60 cm^-1 counted as 60): 420.4 J/(mol K)
Rotational constants (GHz): 3.027, 0.725, 0.609

## CC(C)[C@H]1CCN(C(C)(C)C)C1, C11H23N

35
CC(C)[C@H]1CCN(C(C)(C)C)C1
C 2.182 -1.977 1.826
C -1.393 2.186 -0.756
H -1.242 -2.220 1.549
H 1.103 2.136 0.273
H -0.302 -1.516 2.871
H -2.838 1.310 -2.101
H 1.566 1.917 -1.423
H -0.083 -2.797 -0.655
C -1.020 3.351 -1.664
H 0.976 -3.862 0.262
H 3.031 -1.804 1.166
H -0.108 -3.226 2.447
H -0.422 0.670 -1.897
H -3.116 0.898 -0.409
H 2.631 0.248 0.367
H -1.374 2.533 0.284
C -0.635 -0.117 0.099
H 2.287 -2.977 2.246
C 1.697 0.126 -0.179
H -1.760 4.148 -1.599
H -0.049 3.771 -1.406
C 0.855 -1.861 1.081
C -0.379 1.052 -0.871
H 1.671 -2.633 -0.788
H -0.978 3.020 -2.704
C 1.070 1.449 -0.575
H 1.905 -0.471 -1.081
C 0.853 -2.841 -0.099
H -1.098 -0.957 -0.432
N 0.671 -0.461 0.675
H -1.322 0.177 0.896
C -0.272 -2.226 2.044
C -2.800 1.696 -1.080
H -3.523 2.507 -1.003
H 2.218 -1.249 2.637

Vibrational wavenumbers, cm⁻¹: 21, 67, 120, 129, 172, 218, 228, 244, 255, 265, 269, 282, 302, 346, 350, 369, 376, 434, 461, 478, 497, 566, 595, 774, 824, 853, 904, 908, 924, 931, 941, 956, 971, 988, 1001, 1002, 1043, 1045, 1068, 1074, 1119, 1161, 1181, 1190, 1204, 1219, 1242, 1259, 1264, 1284, 1299, 1305, 1321, 1349, 1357, 1365, 1381, 1397, 1401, 1405, 1410, 1421, 1423, 1483, 1489, 1491, 1494, 1496, 1500, 1508, 1510, 1512, 1518, 1522, 1527, 1535, 2938, 2988, 2999, 3012, 3024, 3028, 3033, 3035, 3038, 3040, 3044, 3092, 3095, 3100, 3107, 3109, 3111, 3112, 3115, 3117, 3118, 3119, 3122
Zero-point energy: 204.8 kcal/mol
Entropy at 298.15 K (vibrations below 60 cm^-1 counted as 60): 478.4 J/(mol K)
Rotational constants (GHz): 1.858, 0.496, 0.440